Calculated conformers (isolated molecules, atoms numbered as in the SMILES, hydrogens last, ±0.4 kJ/mol)

**C1CC[C@H]2NCC[C@H]3CCCC[C@]32NC1**

{"conformer": "1", "shape": "C3 on C4 equatorial; C9 on C8 equatorial; C12 on C13 axial; N14 on C13 equatorial; C7 on C8 axial; N14 on C13 axial; C4 on C13 equatorial", "relative_energy_kj_per_mol": 0.00}
{"conformer": "2", "shape": "C3 on C4 equatorial; C9 on C8 equatorial; C12 on C13 axial; N14 on C13 equatorial; C7 on C8 axial; N14 on C13 axial; C4 on C13 equatorial", "relative_energy_kj_per_mol": 5.00}
{"conformer": "3", "shape": "C3 on C4 equatorial; C9 on C8 equatorial; C12 on C13 axial; N14 on C13 equatorial; C7 on C8 axial; N14 on C13 axial; C4 on C13 equatorial", "relative_energy_kj_per_mol": 6.46}
{"conformer": "4", "shape": "C3 on C4 equatorial; C9 on C8 equatorial; C12 on C13 axial; N14 on C13 equatorial; C7 on C8 axial; N14 on C13 axial; C4 on C13 equatorial", "relative_energy_kj_per_mol": 7.12}
{"conformer": "5", "shape": "differs in other angles", "relative_energy_kj_per_mol": 24.71}

**C1CC[C@H]2NCC[C@H]3CCCC[C@@]32NC1**

{"conformer": "1", "shape": "C3 on C4 equatorial; C9 on C8 equatorial; C12 on C13 equatorial; N14 on C13 axial; C7 on C8 equatorial; N14 on C13 axial; C4 on C13 equatorial", "relative_energy_kj_per_mol": 0.00}
{"conformer": "2", "shape": "differs in other angles", "relative_energy_kj_per_mol": 24.95}
{"conformer": "3", "shape": "differs in other angles", "relative_energy_kj_per_mol": 27.88}

**C1CC[C@H]2NCC[C@@H]3CCCC[C@]32NC1**

{"conformer": "1", "shape": "differs in other angles", "relative_energy_kj_per_mol": 0.00}
{"conformer": "2", "shape": "differs in other angles", "relative_energy_kj_per_mol": 6.51}
{"conformer": "3", "shape": "differs in other angles", "relative_energy_kj_per_mol": 17.37}
{"conformer": "4", "shape": "differs in other angles", "relative_energy_kj_per_mol": 26.15}

**CO/C(CC=O)=N\Cc1ccc(C(F)(F)F)cc1**

{"conformer": "1", "shape": "C1-O2-C3-C4 -10°; O2-C3-C4-C5 -81°; C3-C4-C5-O6 120°; C3-N7-C8-C9 80°; N7-C8-C9-C10 62°", "relative_energy_kj_per_mol": 0.00}
{"conformer": "2", "shape": "C1-O2-C3-C4 -15°; O2-C3-C4-C5 -78°; C3-C4-C5-O6 118°; C3-N7-C8-C9 -78°; N7-C8-C9-C10 -57°", "relative_energy_kj_per_mol": 0.33}
{"conformer": "3", "shape": "C1-O2-C3-C4 1°; O2-C3-C4-C5 -175°; C3-C4-C5-O6 -125°; C3-N7-C8-C9 82°; N7-C8-C9-C10 -114°", "relative_energy_kj_per_mol": 0.43}
{"conformer": "4", "shape": "C1-O2-C3-C4 -6°; O2-C3-C4-C5 -175°; C3-C4-C5-O6 -123°; C3-N7-C8-C9 -79°; N7-C8-C9-C10 -42°", "relative_energy_kj_per_mol": 0.82}
{"conformer": "5", "shape": "C1-O2-C3-C4 0°; O2-C3-C4-C5 78°; C3-C4-C5-O6 -11°; C3-N7-C8-C9 80°; N7-C8-C9-C10 -117°", "relative_energy_kj_per_mol": 1.57}

**COCC[C@H](C(=O)O)N(C)C**

{"conformer": "1", "shape": "C1-O2-C3-C4 177°; O2-C3-C4-C5 -62°; C3-C4-C5-C6 -80°; C4-C5-C6-O7 24°; C5-C6-O8-H20 8°; hydrogen bond O8-H···N9 1.93 Å", "relative_energy_kj_per_mol": 0.00}
{"conformer": "2", "shape": "C1-O2-C3-C4 172°; O2-C3-C4-C5 -64°; C3-C4-C5-C6 -62°; C4-C5-C6-O7 85°; C5-C6-O8-H20 -8°; hydrogen bond O8-H···N9 1.94 Å", "relative_energy_kj_per_mol": 6.51}
{"conformer": "3", "shape": "C1-O2-C3-C4 -161°; O2-C3-C4-C5 80°; C3-C4-C5-C6 -42°; C4-C5-C6-O7 91°; C5-C6-O8-H20 -6°; hydrogen bond O8-H···N9 2.03 Å", "relative_energy_kj_per_mol": 10.10}
{"conformer": "4", "shape": "C1-O2-C3-C4 -82°; O2-C3-C4-C5 -176°; C3-C4-C5-C6 -81°; C4-C5-C6-O7 24°; C5-C6-O8-H20 7°; hydrogen bond O8-H···N9 1.93 Å", "relative_energy_kj_per_mol": 10.66}
{"conformer": "5", "shape": "C1-O2-C3-C4 -177°; O2-C3-C4-C5 59°; C3-C4-C5-C6 -79°; C4-C5-C6-O7 -51°; C5-C6-O8-H20 178°", "relative_energy_kj_per_mol": 10.80}

**C/N=C(\CC(C)=O)CC(F)F**

{"conformer": "1", "shape": "N2-C3-C4-C5 87°; C3-C4-C5-C6 162°; N2-C3-C8-C9 -114°; C3-C8-C9-F10 174°", "relative_energy_kj_per_mol": 0.00}
{"conformer": "2", "shape": "N2-C3-C4-C5 -100°; C3-C4-C5-C6 174°; N2-C3-C8-C9 -85°; C3-C8-C9-F10 -61°", "relative_energy_kj_per_mol": 4.21}
{"conformer": "3", "shape": "N2-C3-C4-C5 -124°; C3-C4-C5-C6 -159°; N2-C3-C8-C9 -130°; C3-C8-C9-F10 48°", "relative_energy_kj_per_mol": 5.69}
{"conformer": "4", "shape": "N2-C3-C4-C5 109°; C3-C4-C5-C6 -82°; N2-C3-C8-C9 80°; C3-C8-C9-F10 62°", "relative_energy_kj_per_mol": 6.05}